**Heats of reaction, calculated (gas phase, 298.15 K, from a machine-learned potential, ±0.03 eV)**

{"reaction": "C=CCOC(=O)C(O)C(C)(C)C + hydrogen chloride (Cl) → CC(Cl)COC(=O)C(O)C(C)(C)C", "reaction_enthalpy_ev": -0.771}
{"reaction": "CCc1nc2ccc(N(C)C)cc2[nH]1 + nitric acid (O[N+](=O)[O-]) → CCc1nc2cc([N+](=O)[O-])c(N(C)C)cc2[nH]1 + water (O)", "reaction_enthalpy_ev": -1.123}
{"reaction": "COC(O)(CS)OC(F)(F)F → COC(=CS)OC(F)(F)F + water (O)", "reaction_enthalpy_ev": 1.018}